**Bond dissociation enthalpies of CP(C)C=CCC=O (calculated, isolated molecules, 298.15 K, machine-learned potential, ±0.02 eV)**

bond: radicals formed | bond dissociation enthalpy (eV)
- C-P: [CH3] + C[P]C=CCC=O | 3.025
- C-P: C[P]C + [CH]=CCC=O | 3.662
- C-C: [CH]=CP(C)C + [CH2]C=O | 3.987
- C-C: [CH2]C=CP(C)C + [CH]=O | 2.939
- C-H: [CH2]P(C)C=CCC=O + [H] | 4.243
- C-H: CP(C)[C]=CCC=O + [H] | 4.421
- C-H: CP(C)C=[C]CC=O + [H] | 4.625
- C-H: CP(C)C=C[CH]C=O + [H] | 3.379
- C-H: CP(C)C=CC[C]=O + [H] | 3.872